Calculated proton affinities (gas phase, 298.15 K, ±0.02 eV)

CC(=O)Nc1cc(N)n[nH]1:

ion formed	atom	proton affinity (eV)
CC(=O)Nc1cc([NH3+])n[nH]1	N	9.294
CC(=[OH+])Nc1cc(N)n[nH]1	O	8.935

CC(=O)Nc1cc(O)n[nH]1:

ion formed	atom	proton affinity (eV)
CC(=[OH+])Nc1cc(O)n[nH]1	O	8.725
CC(=O)Nc1cc([OH2+])n[nH]1	O	7.732